Computed reaction thermochemistry (gas phase, 298.15 K, ±3 kJ/mol)

| reaction | type | heat of reaction (kJ/mol) | ΔG (kJ/mol) |
| --- | --- | --- | --- |
| C=C(C)CS(C)(=O)=O + hydrogen bromide (Br) ⇌ CC(C)(Br)CS(C)(=O)=O | addition of hydrogen bromide to the C=C bond | -66 | -19 |
| C=C(C)CS(C)(=O)=O + hydrogen chloride (Cl) ⇌ CC(C)(Cl)CS(C)(=O)=O | addition of hydrogen chloride to the C=C bond | -59 | -12 |
| C=C(C)CS(C)(=O)=O + hydrogen chloride (Cl) ⇌ CC(CCl)CS(C)(=O)=O | addition of hydrogen chloride to the C=C bond | -52 | -7 |
| C=C(C)CS(C)(=O)=O + chlorine (ClCl) ⇌ C=C(CCl)CS(C)(=O)=O + hydrogen chloride (Cl) | chlorination of a saturated carbon | -114 | -111 |
| CCC1CCC(C(C)C)C1 + chlorine (ClCl) ⇌ CCC1CCC(C(C)CCl)C1 + hydrogen chloride (Cl) | chlorination of a saturated carbon | -122 | -119 |
| CCC1CCC(C(C)C)C1 + methane (C) ⇌ propane (CCC) + CCC1CCC(C)C1 | exchange of groups with methane | 18 | 9 |
| CCC1CCC(C(C)C)C1 + chlorine (ClCl) ⇌ CCC1CC(Cl)C(C(C)C)C1 + hydrogen chloride (Cl) | chlorination of a saturated carbon | -136 | -131 |
| CCC1CCC(C(C)C)C1 + methane (C) ⇌ ethane (CC) + CC1CCC(C(C)C)C1 | exchange of groups with methane | 11 | 7 |
| C[Si](C)(C)c1ccn[nH]1 + nitric acid (O[N+](=O)[O-]) ⇌ C[Si](C)(C)c1[nH]ncc1[N+](=O)[O-] + water (O) | nitration of the aromatic ring with nitric acid | -132 | -124 |
| C[Si](C)(C)c1ccn[nH]1 + nitric acid (O[N+](=O)[O-]) ⇌ C[Si](C)(C)c1cc([N+](=O)[O-])n[nH]1 + water (O) | nitration of the aromatic ring with nitric acid | -113 | -108 |
| C[Si](C)(C)c1ccn[nH]1 + chlorine (ClCl) ⇌ C[Si](C)(C)c1[nH]ncc1Cl + hydrogen chloride (Cl) | chlorination of the aromatic ring | -117 | -113 |
| C[Si](C)(C)c1ccn[nH]1 + chlorine (ClCl) ⇌ C[Si](C)(CCl)c1ccn[nH]1 + hydrogen chloride (Cl) | chlorination of a saturated carbon | -112 | -108 |